**Calculated effects of one substituent (isolated molecules, 298.15 K, from a machine-learned potential, ±0.5 kcal/mol)**

**Bond dissociation enthalpy**

substituent	molecule	product	bond dissociation enthalpy (kcal/mol)
H	CNS(=O)(=O)c1cccc(CO)c1	CNS(=O)(=O)c1c[c]cc(CO)c1 + [H]	112.9
aminomethyl	NCCNS(=O)(=O)c1cccc(CO)c1	NCCNS(=O)(=O)c1c[c]cc(CO)c1 + [H]	112.9
methoxy	COCNS(=O)(=O)c1cccc(CO)c1	COCNS(=O)(=O)c1c[c]cc(CO)c1 + [H]	113.0
ethynyl	C#CCNS(=O)(=O)c1cccc(CO)c1	C#CCNS(=O)(=O)c1c[c]cc(CO)c1 + [H]	113.0
vinyl	C=CCNS(=O)(=O)c1cccc(CO)c1	C=CCNS(=O)(=O)c1c[c]cc(CO)c1 + [H]	113.0
carbamoyl	NC(=O)CNS(=O)(=O)c1cccc(CO)c1	NC(=O)CNS(=O)(=O)c1c[c]cc(CO)c1 + [H]	113.0
hydroxymethyl	O=S(=O)(NCCO)c1cccc(CO)c1	O=S(=O)(NCCO)c1c[c]cc(CO)c1 + [H]	113.0
hydroxy	O=S(=O)(NCO)c1cccc(CO)c1	O=S(=O)(NCO)c1c[c]cc(CO)c1 + [H]	113.1
acetamido	CC(=O)NCNS(=O)(=O)c1cccc(CO)c1	CC(=O)NCNS(=O)(=O)c1c[c]cc(CO)c1 + [H]	113.1
trifluoromethyl	O=S(=O)(NCC(F)(F)F)c1cccc(CO)c1	O=S(=O)(NCC(F)(F)F)c1c[c]cc(CO)c1 + [H]	113.2
nitro	O=[N+]([O-])CNS(=O)(=O)c1cccc(CO)c1	O=[N+]([O-])CNS(=O)(=O)c1c[c]cc(CO)c1 + [H]	113.3
methylsulfonyl	CS(=O)(=O)CNS(=O)(=O)c1cccc(CO)c1	CS(=O)(=O)CNS(=O)(=O)c1c[c]cc(CO)c1 + [H]	113.4

substituent	molecule	product	bond dissociation enthalpy (kcal/mol)
tert-butyl	CC(C)(C)c1ccccc1S	CC(C)(C)c1[c]cccc1S + [H]	109.9
dimethylamino	CN(C)c1ccccc1S	CN(C)c1[c]cccc1S + [H]	111.9
aminomethyl	NCc1ccccc1S	NCc1[c]cccc1S + [H]	112.2
methoxy	COc1ccccc1S	COc1[c]cccc1S + [H]	112.2
benzyl	Sc1ccccc1Cc1ccccc1	Sc1ccc[c]c1Cc1ccccc1 + [H]	112.3
mercapto	Sc1ccccc1S	Sc1[c]cccc1S + [H]	112.6
methoxycarbonyl	COC(=O)c1ccccc1S	COC(=O)c1[c]cccc1S + [H]	112.7
carboxy	O=C(O)c1ccccc1S	O=C(O)c1[c]cccc1S + [H]	112.9
acetamido	CC(=O)Nc1ccccc1S	CC(=O)Nc1[c]cccc1S + [H]	113.0
trifluoromethyl	FC(F)(F)c1ccccc1S	FC(F)(F)c1[c]cccc1S + [H]	113.6
chloro	Sc1ccccc1Cl	Sc1ccc[c]c1Cl + [H]	114.0
hydroxy	Oc1ccccc1S	Oc1[c]cccc1S + [H]	114.7

**Proton affinity**

substituent	molecule	product	proton affinity (kcal/mol)
cyano	N#Cc1ccc(Br)cn1	N#Cc1ccc(Br)c[nH+]1	204.2
nitro	O=[N+]([O-])c1ccc(Br)cn1	O=[N+]([O-])c1ccc(Br)c[nH+]1	204.6
bromo	Brc1ccc(Br)nc1	Brc1ccc(Br)[nH+]c1	212.1
hydroxy	Oc1ccc(Br)cn1	Oc1ccc(Br)c[nH+]1	213.3
carboxy	O=C(O)c1ccc(Br)cn1	O=C(O)c1ccc(Br)c[nH+]1	214.3
mercapto	Sc1ccc(Br)cn1	Sc1ccc(Br)c[nH+]1	215.1
carbamoyl	NC(=O)c1ccc(Br)cn1	NC(=O)c1ccc(Br)c[nH+]1	215.5
ethynyl	C#Cc1ccc(Br)cn1	C#Cc1ccc(Br)c[nH+]1	217.9
methylthio	CSc1ccc(Br)cn1	CSc1ccc(Br)c[nH+]1	219.0
cyclopropyl	Brc1ccc(C2CC2)nc1	Brc1ccc(C2CC2)[nH+]c1	222.5
hydroxymethyl	OCc1ccc(Br)cn1	OCc1ccc(Br)c[nH+]1	223.1
tert-butyl	CC(C)(C)c1ccc(Br)cn1	CC(C)(C)c1ccc(Br)c[nH+]1	224.5